Enthalpies of isomers (calculated, isolated molecules, 298.15 K):

C7H6O2 (±0.4 kcal/mol):

isomer,relative enthalpy (kcal/mol)
C#CC=C=COC(C)=O,47.7
C#CC=C=CCC(=O)O,36.4
CC#CC=C=CC(=O)O,32.4
O=C/C=C/c1ccco1,0.0

C3H5ClN2O (±0.17 kcal/mol):

isomer,relative enthalpy (kcal/mol)
NC(=O)/C=N\CCl,5.6
NC(=O)/C=N/CCl,0.0